**Deprotonation enthalpies of C=CN(C)CCC(C)=O (computed, gas phase, 298.15 K, ±2 kJ/mol)**

| ion formed | atom | deprotonation enthalpy (kJ/mol) |
| --- | --- | --- |
| C=CN(C)C[CH-]C(C)=O | C | 1495.1 |
| C=CN(C)CCC([CH2-])=O | C | 1511.9 |